# Geometry, calculated (isolated molecules, Å, at the energy minimum)

29
C10H13ClN4O
C 0.38 -0.52 -2.16
C -0.72 0.22 0.02
H 0.05 0.39 -2.64
H -0.79 -1.88 2.77
C -0.66 -0.14 1.51
N 0.28 -2.31 1.05
N -0.54 3.69 1.08
H -1.44 0.40 2.03
C -0.26 1.67 -0.23
H -1.79 -1.95 1.31
H 0.43 3.84 0.86
N 1.15 1.95 0.01
H 0.31 0.15 1.94
H 1.72 1.51 -0.70
C 0.08 -0.77 -0.82
C -0.82 -1.63 1.71
N 1.55 -2.59 -2.37
H 1.45 1.55 0.89
H -0.45 1.91 -1.28
H 0.39 -3.29 1.25
H -1.76 0.17 -0.29
C -1.17 2.62 0.55
C 1.26 -2.83 -1.12
H -1.10 4.41 1.51
C 1.11 -1.44 -2.89
H 1.36 -1.26 -3.93
Cl 1.82 -4.34 -0.46
O -2.36 2.42 0.65
C 0.52 -1.98 -0.27

Structure: NC(=O)[C@@H](N)[C@@H]1CCNc2c1ccnc2Cl

29
C10H13ClN4O
Cl -0.72 2.30 -3.88
H -2.33 -0.19 0.54
C -0.45 0.64 -1.76
H 3.22 1.67 -1.46
H -3.27 -1.06 -1.55
O 1.86 -2.02 1.75
H -1.72 -1.80 -1.96
C 2.18 1.37 -1.52
C 0.31 0.08 -0.73
C -0.31 -0.90 0.25
H -1.26 1.05 2.15
N 1.46 1.94 -2.49
H -0.69 -1.13 2.33
H -2.12 0.55 -2.86
H 0.08 1.49 1.35
H 2.30 0.01 0.11
H -2.17 -1.95 0.50
C -2.20 -0.97 -1.42
N -1.78 0.32 -1.95
N -0.27 0.87 2.07
H 0.15 -1.88 0.09
C 1.37 -0.97 2.15
H 1.50 0.67 3.33
C 1.65 0.45 -0.64
H 2.86 -0.43 3.42
C -1.82 -1.02 0.05
N 1.99 -0.15 3.02
C -0.02 -0.52 1.71
C 0.21 1.57 -2.59

Structure: NC(=O)[C@@H](N)[C@H]1CCNc2c1ccnc2Cl

22
C7H10F2O3
H 1.23 2.28 0.53
H -0.70 -2.27 -2.13
H 1.72 -2.55 -0.25
F 0.57 4.43 -0.83
F -1.05 3.42 0.23
C 0.05 0.82 -0.52
C -0.04 -1.40 0.34
O -0.84 0.59 -1.30
C 0.28 -2.59 -1.80
C -0.81 -1.29 2.54
C 0.74 -2.25 -0.60
H -0.69 3.15 -1.70
H 0.86 -3.20 -2.47
O 0.54 -0.06 0.36
H -1.08 -1.29 0.03
C 0.78 2.13 -0.45
H -1.84 -1.37 2.20
C -0.14 3.28 -0.77
H 1.58 2.11 -1.19
O 0.07 -1.90 1.61
H -0.56 -0.23 2.68
H -0.69 -1.81 3.48

Structure: C=C[C@@H](OC)OC(=O)CC(F)F

32
C15H15NO
H -3.80 0.63 4.13
C -2.58 0.43 -1.52
O 2.85 -1.54 -1.81
C -3.73 0.60 2.01
H 3.45 -2.30 0.01
H 4.74 -1.99 -1.18
H -2.95 0.47 -2.54
C -3.44 0.55 -0.46
C 0.97 -0.29 -2.46
H -1.35 0.32 4.39
C 1.82 -0.69 -1.31
H 1.24 -1.22 -0.56
C -1.19 0.24 -1.28
H 4.76 0.34 -0.62
H -4.80 0.74 1.88
C -0.97 0.25 2.30
C -2.92 0.49 0.85
C 2.58 0.47 -0.64
H 0.10 0.11 2.39
N -0.68 0.20 -0.07
H -0.77 0.36 -3.40
C 3.91 -0.19 -0.20
H 2.00 0.88 0.18
C 3.81 -1.61 -0.76
C -1.53 0.31 1.00
H -4.50 0.69 -0.62
C -1.78 0.36 3.40
H 1.48 -0.33 -3.42
H 2.76 1.26 -1.37
C -0.31 0.12 -2.45
H 4.02 -0.19 0.88
C -3.17 0.54 3.26

Structure: C(=C/[C@@H]1CCCO1)/c1ccc2ccccc2n1

35
C12H20O3
H -2.62 1.90 -0.00
H 2.61 0.14 4.58
H 3.54 -1.08 3.73
C 1.38 0.35 0.81
C -0.58 0.27 -0.76
H 1.89 1.00 -1.85
C -2.10 0.01 -0.95
H -0.15 -1.14 0.83
C 2.95 0.56 2.52
H -0.45 1.35 -0.91
H -3.54 -1.60 -0.89
H 0.20 -1.53 -1.67
H -2.23 1.48 -2.55
C -2.53 0.45 -2.35
H -3.96 0.77 -0.15
H 4.31 0.47 4.16
O 3.53 1.41 1.90
O 1.79 -0.01 2.12
H 1.48 1.43 0.68
H -2.21 -1.81 0.25
H -0.02 -0.21 -2.81
H -2.74 0.52 1.09
C 1.77 -0.07 -1.64
H -3.62 0.39 -2.44
C -0.08 -0.07 0.64
H 2.41 -0.62 -2.33
C 2.23 -0.34 -0.24
H -2.11 -0.19 -3.12
O 3.14 -1.07 0.05
C 0.29 -0.45 -1.79
C -2.46 -1.46 -0.75
H -0.66 0.44 1.41
C -2.89 0.85 0.06
C 3.39 -0.01 3.84
H -1.96 -2.10 -1.48

Structure: CC(=O)O[C@@H]1C[C@H](C(C)(C)C)CCC1=O

25
C6H14N2O3
H -0.39 -0.03 1.29
H -0.91 0.23 -2.56
C -0.78 2.03 -0.65
H 1.81 0.28 1.89
H -2.60 -0.72 -0.13
C 1.71 -0.64 -0.72
C -2.44 0.35 -0.30
O -0.16 -0.29 2.20
H -0.87 -1.19 -1.50
H -1.11 2.56 0.23
O 2.86 -0.33 -0.55
H -3.03 0.66 -1.17
H 1.50 -0.81 3.24
H 0.29 2.21 -0.78
N -1.02 0.60 -0.48
O 1.03 -1.54 0.02
H -1.31 2.43 -1.53
C 1.22 -0.58 2.21
H -2.79 0.89 0.58
H 1.36 0.57 -2.26
H 1.04 -2.66 1.68
H 2.63 -1.94 1.29
N 0.92 -0.15 -1.72
C 1.56 -1.77 1.34
C -0.52 -0.16 -1.62

Structure: CN(C)CNC(=O)OCCO